Computed geometry and vibrations (gas phase, Å, at the energy minimum)

**O=C(/C=C/c1ccccc1)Cc1ccco1, C14H12O2**

28
O=C(/C=C/c1ccccc1)Cc1ccco1 C14H12O2
H 2.7769 2.2863 3.3279
C -2.0513 -0.3694 -2.8581
H 3.3961 -0.1768 2.2775
H 0.1569 2.0574 4.0656
H -1.7302 -1.8623 -0.7170
O 0.3253 0.1264 3.3431
H -2.6949 -1.2347 -2.7686
C -1.0934 -0.1308 -1.8685
C 1.3278 -0.6049 2.7788
C -0.9947 -1.0651 -0.7492
O -0.9438 -2.9497 1.3489
C -2.1820 0.4848 -3.9467
C 0.8338 1.3596 3.6096
H 0.6528 -2.5899 3.2129
C -0.4006 1.8488 -3.0760
C -1.3558 1.5959 -4.0590
H -2.9268 0.2832 -4.7035
C -0.0870 -1.0397 0.2383
H 0.4692 1.2103 -1.2326
C -0.1171 -2.0617 1.3085
C 0.9787 -1.9857 2.3676
H 1.8723 -2.4514 1.9466
H 0.6865 -0.2850 0.2901
C 2.1313 1.4322 3.2300
C 2.4541 0.1468 2.6840
C -0.2703 0.9959 -1.9913
H -1.4544 2.2640 -4.9026
H 0.2402 2.7154 -3.1565

Frequencies (harmonic, cm-1): 14, 23, 45, 56, 84, 103, 115, 233, 241, 273, 311, 371, 407, 456, 481, 541, 582, 611, 624, 630, 682, 699, 750, 756, 783, 820, 838, 852, 863, 879, 900, 918, 928, 935, 965, 990, 1005, 1017, 1019, 1030, 1049, 1100, 1102, 1141, 1174, 1178, 1199, 1205, 1228, 1242, 1284, 1313, 1318, 1335, 1352, 1364, 1424, 1451, 1484, 1533, 1549, 1625, 1643, 1649, 1666, 1749, 3055, 3114, 3156, 3178, 3181, 3186, 3194, 3201, 3210, 3256, 3268, 3293
Zero-point energy: 139.4 kcal/mol
Entropy at 298.15 K (vibrations below 60 cm^-1 counted as 60): 500.4 J/(mol K)
Rotational constants (GHz): 0.943, 0.264, 0.219

**CN[C@]12CCNC[C@H]1CC[C@H](C(C)C)O2, C12H24N2O**

39
CN[C@]12CCNC[C@H]1CC[C@H](C(C)C)O2 C12H24N2O
H -3.4896 -0.3255 -0.5242
H -3.3186 1.2898 -1.2386
C -2.9152 0.6095 -0.4867
H -3.9616 1.5384 0.9894
H -0.7409 -0.6794 2.4185
H -2.7049 0.8439 2.8380
H -0.7466 2.2234 -0.1375
H 3.7088 1.7814 0.3189
C -1.2951 -2.6627 -0.9519
N -3.0065 1.2551 0.8196
H 1.4069 2.1767 -1.3316
H 4.7831 0.7183 -0.5842
O 0.5663 -0.7541 0.0623
C -0.6387 1.5801 -1.0121
N -1.4402 -1.8862 0.2748
H 2.5922 -1.7774 1.0265
H 0.9516 0.6963 -2.1780
H -2.0074 -2.3238 -1.7026
H 3.2465 -0.3264 1.7895
H 2.7915 -0.7052 -1.2062
H 3.5462 1.6378 -1.4333
C -0.8440 -0.5743 0.2831
C -2.5671 0.3493 1.8766
C -1.4554 0.3069 -0.8140
H -1.5352 -3.6994 -0.7258
C 0.8295 1.2561 -1.2454
H -1.0476 2.1340 -1.8597
C -1.0940 0.0297 1.6661
H 4.2653 -1.2899 0.7208
C 1.3681 0.4114 -0.1039
H -0.2887 -2.6202 -1.3751
C 3.2498 -0.9254 0.8759
H -0.5179 0.9465 1.7809
H -1.0348 -2.4045 1.0435
C 3.7588 1.0844 -0.5206
H -3.1396 -0.5863 1.8839
H 1.3463 1.0084 0.8203
C 2.7970 -0.0795 -0.3082
H -1.4181 -0.2575 -1.7487

Frequencies (harmonic, cm-1): 55, 69, 94, 138, 146, 175, 210, 211, 224, 235, 253, 289, 300, 337, 361, 376, 396, 404, 444, 460, 474, 517, 527, 564, 598, 652, 717, 763, 820, 845, 867, 896, 914, 925, 932, 938, 956, 974, 988, 996, 1041, 1053, 1070, 1086, 1099, 1109, 1117, 1147, 1154, 1164, 1180, 1183, 1196, 1201, 1218, 1229, 1242, 1281, 1295, 1307, 1318, 1330, 1344, 1356, 1362, 1372, 1389, 1393, 1402, 1406, 1416, 1421, 1430, 1455, 1476, 1483, 1484, 1495, 1497, 1499, 1503, 1508, 1511, 1513, 1520, 1522, 1538, 2957, 2973, 2986, 3020, 3021, 3025, 3028, 3032, 3039, 3045, 3051, 3067, 3079, 3084, 3092, 3094, 3096, 3103, 3111, 3122, 3122, 3138, 3526, 3537
Zero-point energy: 225.5 kcal/mol
Entropy at 298.15 K (vibrations below 60 cm^-1 counted as 60): 503.2 J/(mol K)
Rotational constants (GHz): 0.982, 0.421, 0.381

**CN[C@]12CCNC[C@H]1CC[C@@H](C(C)C)O2, C12H24N2O**

39
CN[C@]12CCNC[C@H]1CC[C@@H](C(C)C)O2 C12H24N2O
H 2.5581 -1.1058 -1.9687
C 0.1448 1.3449 -1.5163
C -1.5191 0.1906 3.0745
H 0.7459 2.1107 -2.0086
H -1.6298 3.3713 1.7096
H 2.4336 -0.7178 1.1481
O -0.8009 -0.3936 0.3767
C -0.5464 0.9162 0.8741
H 0.9720 -2.8942 -2.3953
H 0.4635 -2.7312 0.3564
H 2.3589 0.4408 -2.8142
C 1.0390 0.1657 -1.1462
H -1.5862 2.1876 -0.5090
H -2.1904 2.7876 3.2733
H -2.3118 0.3693 3.8009
H 2.2526 -2.3461 1.7703
C -0.5533 1.9212 -0.2749
H 0.4362 0.9395 1.3643
H -0.5871 1.0129 -2.2500
C 0.2531 -2.1423 -2.7465
H -0.4701 2.7729 2.8983
H -2.5739 1.0959 1.4440
C -1.4661 2.6176 2.4774
H -0.0531 2.8333 0.0546
N 1.0316 -1.9204 0.1474
C -0.6129 -1.6845 -1.5853
H 1.7731 0.5080 -0.4128
H -1.3858 -1.0136 -1.9553
H -0.3713 -2.5989 -3.5141
C 0.1883 -0.9472 -0.5123
N 0.9146 -0.9722 -3.3138
H 1.0222 -1.1283 2.1381
C 1.7048 -1.4963 1.3673
H -1.6082 -0.8289 2.7068
H -0.5642 0.2866 3.5970
C 1.8215 -0.3800 -2.3374
C -1.6013 1.1987 1.9354
H -1.1166 -2.5324 -1.1149
H 1.4347 -1.2376 -4.1387

Frequencies (harmonic, cm-1): 50, 81, 98, 120, 137, 171, 195, 212, 230, 234, 248, 290, 304, 317, 359, 368, 399, 416, 427, 458, 478, 507, 541, 571, 622, 659, 720, 760, 811, 819, 876, 892, 909, 924, 932, 946, 956, 972, 986, 1001, 1028, 1057, 1077, 1085, 1092, 1116, 1130, 1140, 1156, 1168, 1174, 1183, 1192, 1194, 1212, 1237, 1252, 1284, 1298, 1306, 1319, 1326, 1340, 1355, 1358, 1367, 1392, 1394, 1401, 1402, 1412, 1420, 1432, 1457, 1478, 1484, 1490, 1495, 1498, 1499, 1504, 1510, 1512, 1513, 1522, 1522, 1542, 2973, 2975, 2976, 3017, 3024, 3026, 3032, 3032, 3045, 3046, 3055, 3071, 3078, 3081, 3092, 3095, 3102, 3110, 3117, 3121, 3122, 3133, 3523, 3538
Zero-point energy: 225.5 kcal/mol
Entropy at 298.15 K (vibrations below 60 cm^-1 counted as 60): 503.9 J/(mol K)
Rotational constants (GHz): 1.077, 0.423, 0.368